## Reaction energies, calculated (isolated molecules, 298.15 K, machine-learned potential, ±3 kJ/mol)

{"reaction": "CC(=O)C1CCC(C2CCC2)C1=O + methylamine, CN → CN=C1C(C(C)=O)CCC1C1CCC1 + water, O", "type": "imine formation with methylamine", "reaction_enthalpy_kj_per_mol": 4.1}